## Tautomers (computed, isolated molecules, 298.15 K, ±1.6 kJ/mol)

tautomer A	tautomer B	ΔH (A to B) (kJ/mol)	ΔG (A to B) (kJ/mol)	B at equilibrium (%)
CN1CCC(C=O)C1	CN1CCC(=CO)C1	32.3	33.8	<1
COC(=O)C1CCNC1	COC(O)=C1CCNC1	114.6	112.3	<1